## Calculated reaction enthalpies from bond strengths (isolated molecules, 298.15 K, bond dissociation enthalpies in kJ/mol, machine-learned potential, ±2 kJ/mol)

COCNC(=O)c1ccccc1 + S → COCNC(=O)c1cccc(S)c1 + [H][H]; broken C-H in COCNC(=O)c1ccccc1 472, S-H in S 380; formed C-S in COCNC(=O)c1cccc(S)c1 368, H-H in [H][H] 435; ΔH 852 - 803 = 49 kJ/mol